Calculated bonds broken and formed (gas phase, 298.15 K, bond dissociation enthalpies in kcal/mol, machine-learned potential, ±0.6 kcal/mol):

CC(=O)NCC=CCCc1ccccc1 + ClCl → ClCc1ccccc1 + CC(=O)NCC=CCCl; broken C-C in CC(=O)NCC=CCCc1ccccc1 65.9, Cl-Cl in ClCl 57.8; formed C-Cl in ClCc1ccccc1 71.6, C-Cl in CC(=O)NCC=CCCl 70.0; ΔH 123.7 - 141.6 = -17.9 kcal/mol